Conformers (computed, gas phase, atoms numbered as in the SMILES, hydrogens last, machine-learned potential, ±0.4 kJ/mol):

COC(=O)c1cc(Br)cc(Cl)c1O[C@H](c1nnc[nH]1)C(C)(C)C:

conformer,shape,ΔE (kJ/mol)
1,C1-O2-C3-O4 -1°; O2-C3-C5-C6 -48°; C10-C12-O13-C14 -59°; C12-O13-C14-C15 -48°; O13-C14-C15-N16 136°; hydrogen bond N19-H···O4 1.85 Å,0.0
2,C1-O2-C3-O4 3°; O2-C3-C5-C6 -140°; C10-C12-O13-C14 -136°; C12-O13-C14-C15 -135°; O13-C14-C15-N16 160°,8.9

COC(=O)c1cc(C#C/C=C/c2ccc3[nH]ccc3c2)cnn1:

conformer,shape,ΔE (kJ/mol)
1,C1-O2-C3-O4 0°; O2-C3-C5-C6 174°; C10-C11-C12-C13 -4°,0.0
2,C1-O2-C3-O4 0°; O2-C3-C5-C6 179°; C10-C11-C12-C13 -178°,1.6
3,C1-O2-C3-O4 0°; O2-C3-C5-C6 -177°; C10-C11-C12-C13 -170°,1.7

COC(=O)c1cc(C#C/C=C\c2ccc3[nH]ccc3c2)cnn1:

conformer,shape,ΔE (kJ/mol)
1,C1-O2-C3-O4 -1°; O2-C3-C5-C6 176°; C10-C11-C12-C13 -151°,0.0
2,C1-O2-C3-O4 0°; O2-C3-C5-C6 180°; C10-C11-C12-C13 18°,0.4
3,C1-O2-C3-O4 0°; O2-C3-C5-C6 -180°; C10-C11-C12-C13 -15°,0.4
4,C1-O2-C3-O4 0°; O2-C3-C5-C6 -178°; C10-C11-C12-C13 19°,0.5

COC(=O)c1cc(/C(=N/O)OC)cnc1C:

conformer,shape,ΔE (kJ/mol)
1,C1-O2-C3-O4 -1°; O2-C3-C5-C6 -8°; C6-C7-C8-N9 11°; C8-N9-O10-H21 180°; C7-C8-O11-C12 -142°,0.0
2,C1-O2-C3-O4 1°; O2-C3-C5-C6 14°; C6-C7-C8-N9 8°; C8-N9-O10-H21 180°; C7-C8-O11-C12 -140°,0.1
3,C1-O2-C3-O4 0°; O2-C3-C5-C6 7°; C6-C7-C8-N9 -168°; C8-N9-O10-H21 179°; C7-C8-O11-C12 -141°,0.2
4,C1-O2-C3-O4 0°; O2-C3-C5-C6 -166°; C6-C7-C8-N9 -167°; C8-N9-O10-H21 179°; C7-C8-O11-C12 -142°,3.5
5,C1-O2-C3-O4 -1°; O2-C3-C5-C6 161°; C6-C7-C8-N9 8°; C8-N9-O10-H21 179°; C7-C8-O11-C12 -141°,4.2

COC(=O)c1cc(/C(=N\O)OC)cnc1C:

conformer,shape,ΔE (kJ/mol)
1,C1-O2-C3-O4 0°; O2-C3-C5-C6 -2°; C6-C7-C8-N9 -35°; C8-N9-O10-H21 -175°; C7-C8-O11-C12 176°,0.0
2,C1-O2-C3-O4 1°; O2-C3-C5-C6 12°; C6-C7-C8-N9 -148°; C8-N9-O10-H21 175°; C7-C8-O11-C12 -176°,0.5
3,C1-O2-C3-O4 0°; O2-C3-C5-C6 163°; C6-C7-C8-N9 148°; C8-N9-O10-H21 -176°; C7-C8-O11-C12 177°,4.1
4,C1-O2-C3-O4 -1°; O2-C3-C5-C6 159°; C6-C7-C8-N9 -33°; C8-N9-O10-H21 -177°; C7-C8-O11-C12 177°,4.2
5,C1-O2-C3-O4 0°; O2-C3-C5-C6 163°; C6-C7-C8-N9 31°; C8-N9-O10-H21 177°; C7-C8-O11-C12 -177°,4.3

COC(=O)c1cc(C(=O)[C@]2(O)C[C@H](C)CN2)cc2nn[nH]c12:

conformer,shape,ΔE (kJ/mol)
1,C1-O2-C3-O4 0°; O2-C3-C5-C6 0°; C6-C7-C8-O9 -11°; C7-C8-C10-O11 58°; C8-C10-O11-H27 115°; hydrogen bond N16-H···O9 2.13 Å,0.0
2,C1-O2-C3-O4 0°; O2-C3-C5-C6 0°; C6-C7-C8-O9 14°; C7-C8-C10-O11 -178°; C8-C10-O11-H27 -5°; hydrogen bond O11-H···O9 1.91 Å,0.5
3,C1-O2-C3-O4 0°; O2-C3-C5-C6 0°; C6-C7-C8-O9 14°; C7-C8-C10-O11 -179°; C8-C10-O11-H27 -3°; hydrogen bond O11-H···O9 1.91 Å,2.5
4,C1-O2-C3-O4 0°; O2-C3-C5-C6 -1°; C6-C7-C8-O9 2°; C7-C8-C10-O11 50°; C8-C10-O11-H27 94°; hydrogen bond N16-H···O9 2.08 Å,5.1